Bond dissociation enthalpy by substituent (calculated, isolated molecules, 298.15 K, from a machine-learned potential, ±0.5 kcal/mol)

substituent	molecule	product	bond dissociation enthalpy (kcal/mol)
methyl	Cc1cccc(CCC#N)c1	Cc1[c]ccc(CCC#N)c1 + [H]	112.9
isopropyl	CC(C)c1cccc(CCC#N)c1	CC(C)c1[c]ccc(CCC#N)c1 + [H]	112.6
mercapto	N#CCCc1cccc(S)c1	N#CCCc1cc[c]c(S)c1 + [H]	113.3
methoxy	COc1cccc(CCC#N)c1	COc1[c]ccc(CCC#N)c1 + [H]	113.5
chloro	N#CCCc1cccc(Cl)c1	N#CCCc1cc[c]c(Cl)c1 + [H]	114.8
methylsulfonyl	CS(=O)(=O)c1cccc(CCC#N)c1	CS(=O)(=O)c1[c]ccc(CCC#N)c1 + [H]	115.4
tert-butyl	CC(C)(C)c1cccc(CCC#N)c1	CC(C)(C)c1[c]ccc(CCC#N)c1 + [H]	111.8
trifluoromethyl	N#CCCc1cccc(C(F)(F)F)c1	N#CCCc1cc[c]c(C(F)(F)F)c1 + [H]	114.5

substituent	molecule	product	bond dissociation enthalpy (kcal/mol)
tert-butyl	CC(C)(C)COC(=O)C(O)C(F)(F)F	CC(C)(C)C[O] + O=[C]C(O)C(F)(F)F	102.8
amino	NCOC(=O)C(O)C(F)(F)F	NC[O] + O=[C]C(O)C(F)(F)F	102.4
methylsulfonyl	CS(=O)(=O)COC(=O)C(O)C(F)(F)F	CS(=O)(=O)C[O] + O=[C]C(O)C(F)(F)F	100.4
cyclopropyl	O=C(OCC1CC1)C(O)C(F)(F)F	O=[C]C(O)C(F)(F)F + [O]CC1CC1	103.0
cyano	N#CCOC(=O)C(O)C(F)(F)F	N#CC[O] + O=[C]C(O)C(F)(F)F	100.9
formyl	O=CCOC(=O)C(O)C(F)(F)F	[O]CC=O + O=[C]C(O)C(F)(F)F	101.9
fluoro	O=C(OCF)C(O)C(F)(F)F	O=[C]C(O)C(F)(F)F + [O]CF	95.8
vinyl	C=CCOC(=O)C(O)C(F)(F)F	C=CC[O] + O=[C]C(O)C(F)(F)F	102.8

substituent	molecule	product	bond dissociation enthalpy (kcal/mol)
mercapto	NC(S)C(=O)NCCO	NC(S)C(=O)[N]CCO + [H]	111.8
dimethylamino	CN(C)C(N)C(=O)NCCO	CN(C)C(N)C(=O)[N]CCO + [H]	109.1
formyl	NC(C=O)C(=O)NCCO	NC(C=O)C(=O)[N]CCO + [H]	111.9
carboxy	NC(C(=O)O)C(=O)NCCO	NC(C(=O)O)C(=O)[N]CCO + [H]	112.5
fluoro	NC(F)C(=O)NCCO	NC(F)C(=O)[N]CCO + [H]	110.6
2-furyl	NC(C(=O)NCCO)c1ccco1	NC(C(=O)[N]CCO)c1ccco1 + [H]	110.6
acetyl	CC(=O)C(N)C(=O)NCCO	CC(=O)C(N)C(=O)[N]CCO + [H]	111.2
hydroxy	NC(O)C(=O)NCCO	NC(O)C(=O)[N]CCO + [H]	113.1